**Conformers, computed (isolated molecules, atoms numbered as in the SMILES, hydrogens last, ±0.004 eV)**

OB(O)CSSC[SiH3]:

| conformer | shape | ΔE (eV) |
| --- | --- | --- |
| 1 | H9-O1-B2-O3 0°; O1-B2-O3-H10 -177°; O1-B2-C4-S5 158°; B2-C4-S5-S6 -64°; C4-S5-S6-C7 -84° | 0.000 |
| 2 | H9-O1-B2-O3 -177°; O1-B2-O3-H10 180°; O1-B2-C4-S5 -51°; B2-C4-S5-S6 65°; C4-S5-S6-C7 79° | 0.136 |
| 3 | H9-O1-B2-O3 179°; O1-B2-O3-H10 -179°; O1-B2-C4-S5 28°; B2-C4-S5-S6 -146°; C4-S5-S6-C7 -94° | 0.156 |
| 4 | H9-O1-B2-O3 -178°; O1-B2-O3-H10 180°; O1-B2-C4-S5 -51°; B2-C4-S5-S6 64°; C4-S5-S6-C7 81° | 0.157 |
| 5 | H9-O1-B2-O3 -1°; O1-B2-O3-H10 -1°; O1-B2-C4-S5 171°; B2-C4-S5-S6 -174°; C4-S5-S6-C7 -96° | 0.254 |

17
OB(O)CSSC[SiH3] conformer 1, 0.000 eV
O 3.2048 0.8253 -0.4637
B 2.5201 -0.3410 -0.3291
O 2.5924 -1.2751 -1.3128
C 1.7128 -0.5696 1.0136
S 0.3803 -1.7913 0.8623
S -0.8681 -0.9064 -0.4831
C -1.8601 0.2058 0.5369
Si -3.1294 1.0945 -0.5312
H 3.6871 0.8616 -1.2928
H 2.0273 -2.0301 -1.1234
H 2.3833 -0.9889 1.7707
H 1.3195 0.3579 1.4270
H -2.3692 -0.3719 1.3084
H -1.2147 0.9425 1.0172
H -4.0109 0.1097 -1.1831
H -3.9279 1.9753 0.3416
H -2.4474 1.9017 -1.5586

17
OB(O)CSSC[SiH3] conformer 2, 0.136 eV
O 0.2867 2.4978 -0.4373
B 1.2498 2.2552 0.4802
O 2.1414 3.2662 0.6845
C 1.3796 0.8654 1.2480
S -0.1505 0.2545 2.0309
S -1.3956 -0.1054 0.4612
C -0.8340 -1.6947 -0.1880
Si -1.8708 -2.1783 -1.6843
H -0.3384 1.7687 -0.5141
H 2.8040 3.0618 1.3425
H 1.7612 0.0802 0.5913
H 2.0760 0.9262 2.0885
H 0.2129 -1.6224 -0.4866
H -0.9245 -2.4488 0.5934
H -1.6428 -1.2155 -2.7765
H -3.2987 -2.1843 -1.3207
H -1.4563 -3.5268 -2.1132

17
OB(O)CSSC[SiH3] conformer 3, 0.156 eV
O 1.9568 -2.9341 -0.9752
B 0.6906 -2.4786 -1.1241
O -0.1169 -3.2073 -1.9408
C 0.1546 -1.1939 -0.3490
S 1.5134 -0.0448 0.0116
S 1.0474 0.8038 1.7975
C 0.1811 2.3426 1.3667
Si -1.3907 2.1197 0.3694
H 2.4754 -2.3716 -0.3939
H -0.9969 -2.8429 -2.0268
H -0.6389 -0.6738 -0.8863
H -0.2519 -1.5205 0.6110
H -0.0726 2.7758 2.3385
H 0.8782 3.0242 0.8798
H -1.0827 1.6254 -0.9850
H -2.2708 1.1533 1.0534
H -2.0761 3.4227 0.2533

17
OB(O)CSSC[SiH3] conformer 4, 0.157 eV
O 1.0679 -2.2824 1.5275
B 1.0955 -1.1368 2.2448
O 1.5415 -1.2527 3.5274
C 0.5950 0.2595 1.6640
S 1.2823 0.7330 0.0413
S 0.5693 -0.6858 -1.2258
C -1.1213 -0.1138 -1.5923
Si -1.1233 1.3548 -2.7633
H 0.7818 -2.1368 0.6189
H 1.5532 -0.4242 4.0036
H -0.4947 0.2948 1.5974
H 0.8902 1.0952 2.3042
H -1.6099 -0.9692 -2.0652
H -1.6439 0.0792 -0.6558
H -0.5265 0.9243 -4.0404
H -0.3425 2.4654 -2.1944
H -2.5146 1.7955 -2.9919

O=S(=O)(c1ccccn1)[C@H]1CSc2ccccc21:

| conformer | shape | ΔE (eV) |
| --- | --- | --- |
| 1 | O1-S2-C4-C5 153°; O1-S2-C10-C11 53° | 0.000 |
| 2 | O1-S2-C4-C5 14°; O1-S2-C10-C11 179° | 0.002 |
| 3 | O1-S2-C4-C5 -138°; O1-S2-C10-C11 180° | 0.038 |
| 4 | O1-S2-C4-C5 -120°; O1-S2-C10-C11 60° | 0.056 |

O=N[C@H]([SiH3])Cc1ccco1:

| conformer | shape | ΔE (eV) |
| --- | --- | --- |
| 1 | O1-N2-C3-Si4 112°; N2-C3-C5-C6 178°; C3-C5-C6-C7 -120° | 0.000 |
| 2 | O1-N2-C3-Si4 107°; N2-C3-C5-C6 -69°; C3-C5-C6-C7 104° | 0.030 |
| 3 | O1-N2-C3-Si4 120°; N2-C3-C5-C6 82°; C3-C5-C6-C7 -92° | 0.032 |
| 4 | O1-N2-C3-Si4 -98°; N2-C3-C5-C6 -69°; C3-C5-C6-C7 108° | 0.055 |

19
O=N[C@H]([SiH3])Cc1ccco1 conformer 1, 0.000 eV
O 1.3533 3.2995 -0.3012
N 0.3693 3.0630 0.3645
C -0.0990 1.6702 0.2834
Si 0.2176 0.8920 1.9945
C 0.4964 0.8636 -0.8673
C 0.0090 -0.5378 -0.8550
C 0.6295 -1.7395 -0.7457
C -0.4047 -2.7316 -0.7374
C -1.5720 -2.0546 -0.8399
O -1.3430 -0.7141 -0.9133
H -1.1876 1.7482 0.2090
H -0.2139 1.8313 3.0424
H 1.6622 0.6194 2.1125
H -0.5521 -0.3599 2.0850
H 0.2539 1.3519 -1.8138
H 1.5820 0.8513 -0.7880
H 1.6917 -1.8968 -0.6807
H -0.2915 -3.7983 -0.6666
H -2.6010 -2.3579 -0.8825

19
O=N[C@H]([SiH3])Cc1ccco1 conformer 2, 0.030 eV
O -1.6942 -1.3245 1.0832
N -0.5616 -1.4786 1.4813
C 0.3055 -0.2933 1.3335
Si 0.5221 0.4027 3.0891
C -0.1922 0.7599 0.3440
C -0.1379 0.2896 -1.0639
C -1.0722 -0.1344 -1.9503
C -0.3645 -0.4961 -3.1430
C 0.9442 -0.2670 -2.8856
O 1.1065 0.2128 -1.6213
H 1.2813 -0.6958 1.0475
H -0.7678 0.9741 3.5176
H 0.9505 -0.6552 4.0169
H 1.5421 1.4640 3.0136
H 0.4206 1.6576 0.4457
H -1.2189 1.0287 0.5846
H -2.1301 -0.1940 -1.7671
H -0.7755 -0.8741 -4.0617
H 1.8420 -0.3763 -3.4643

19
O=N[C@H]([SiH3])Cc1ccco1 conformer 3, 0.032 eV
O 0.9602 1.1522 2.2470
N 1.5061 1.6739 1.3015
C 1.6385 0.8089 0.1129
Si 0.6907 1.7143 -1.2755
C 1.2693 -0.6576 0.3317
C -0.1924 -0.9279 0.2709
C -1.1900 -0.9753 1.1883
C -2.3992 -1.2246 0.4611
C -2.0445 -1.3041 -0.8425
O -0.7015 -1.1288 -0.9828
H 2.6904 0.9243 -0.1714
H 1.2803 3.0554 -1.4235
H -0.7362 1.8169 -0.9283
H 0.8771 0.9418 -2.5146
H 1.6472 -0.9746 1.3035
H 1.7639 -1.2556 -0.4338
H -1.0744 -0.8307 2.2472
H -3.3929 -1.3296 0.8578
H -2.5923 -1.4788 -1.7495

19
O=N[C@H]([SiH3])Cc1ccco1 conformer 4, 0.055 eV
O -0.7314 -2.2632 -1.5470
N -0.9603 -1.7187 -0.4917
C 0.2457 -1.3157 0.2537
Si 0.5677 -2.6640 1.5498
C -0.0275 0.0395 0.9167
C -0.1301 1.1407 -0.0746
C -1.1637 1.8782 -0.5502
C -0.6120 2.7568 -1.5395
C 0.7113 2.4799 -1.5886
O 1.0278 1.4948 -0.7026
H 1.0954 -1.2721 -0.4329
H -0.5583 -2.7024 2.5001
H 0.7211 -3.9659 0.8803
H 1.8063 -2.2953 2.2593
H 0.7671 0.2627 1.6311
H -0.9646 -0.0158 1.4708
H -2.1900 1.7993 -0.2389
H -1.1320 3.4894 -2.1300
H 1.5274 2.8718 -2.1657

ClC/C=C/[C@H]1C[C@H]1c1cccs1:

| conformer | shape | ΔE (eV) |
| --- | --- | --- |
| 1 | Cl1-C2-C3-C4 -113°; C3-C4-C5-C6 151°; C6-C7-C8-C9 128° | 0.000 |
| 2 | Cl1-C2-C3-C4 117°; C3-C4-C5-C6 147°; C6-C7-C8-C9 137° | 0.005 |
| 3 | Cl1-C2-C3-C4 118°; C3-C4-C5-C6 148°; C6-C7-C8-C9 132° | 0.008 |
| 4 | Cl1-C2-C3-C4 -120°; C3-C4-C5-C6 5°; C6-C7-C8-C9 -23° | 0.025 |
| 5 | Cl1-C2-C3-C4 114°; C3-C4-C5-C6 8°; C6-C7-C8-C9 -25° | 0.025 |

ClC/C=C/[C@H]1C[C@@H]1c1cccs1:

| conformer | shape | ΔE (eV) |
| --- | --- | --- |
| 1 | Cl1-C2-C3-C4 -119°; C3-C4-C5-C6 12°; C6-C7-C8-C9 23° | 0.000 |
| 2 | Cl1-C2-C3-C4 -119°; C3-C4-C5-C6 12°; C6-C7-C8-C9 1° | 0.003 |
| 3 | Cl1-C2-C3-C4 -117°; C3-C4-C5-C6 -93°; C6-C7-C8-C9 27° | 0.004 |
| 4 | Cl1-C2-C3-C4 -117°; C3-C4-C5-C6 -34°; C6-C7-C8-C9 -124° | 0.037 |
| 5 | Cl1-C2-C3-C4 -1°; C3-C4-C5-C6 15°; C6-C7-C8-C9 -3° | 0.042 |

C=C/C=C(/B(O)O)C(=O)CCO:

| conformer | shape | ΔE (eV) |
| --- | --- | --- |
| 1 | C1-C2-C3-C4 -179°; C3-C4-B5-O6 170°; C4-B5-O6-H17 -2°; C4-B5-O7-H18 176°; C3-C4-C8-O9 -47°; hydrogen bond O6-H···O12 1.82 Å | 0.000 |
| 2 | C1-C2-C3-C4 -179°; C3-C4-B5-O6 -20°; C4-B5-O6-H17 178°; C4-B5-O7-H18 -3°; C3-C4-C8-O9 -143°; hydrogen bond O7-H···O9 1.90 Å | 0.086 |
| 3 | C1-C2-C3-C4 -179°; C3-C4-B5-O6 -18°; C4-B5-O6-H17 178°; C4-B5-O7-H18 -2°; C3-C4-C8-O9 -149°; hydrogen bond O7-H···O9 1.88 Å | 0.089 |
| 4 | C1-C2-C3-C4 -175°; C3-C4-B5-O6 3°; C4-B5-O6-H17 179°; C4-B5-O7-H18 -178°; C3-C4-C8-O9 -57° | 0.320 |
| 5 | C1-C2-C3-C4 180°; C3-C4-B5-O6 4°; C4-B5-O6-H17 179°; C4-B5-O7-H18 -178°; C3-C4-C8-O9 -61° | 0.330 |